# Computed conformers (isolated molecules, atoms numbered as in the SMILES, hydrogens last, ±0.1 kcal/mol)

## C[C@]1(Cl)CCO[C@@H]1OC(=O)c1nnoc1/C=C/[C@H]1CCCO1

conformer: shape | ΔE (kcal/mol)
- 1: O6-C7-O8-C9 140°; C7-O8-C9-O10 3°; O8-C9-C11-N12 0°; O14-C15-C16-C17 2°; C16-C17-C18-C19 -111° | 0.00
- 2: O6-C7-O8-C9 138°; C7-O8-C9-O10 3°; O8-C9-C11-N12 -179°; O14-C15-C16-C17 3°; C16-C17-C18-C19 -114° | 0.67
- 3: O6-C7-O8-C9 82°; C7-O8-C9-O10 4°; O8-C9-C11-N12 -4°; O14-C15-C16-C17 -179°; C16-C17-C18-C19 -115° | 0.83
- 4: O6-C7-O8-C9 140°; C7-O8-C9-O10 1°; O8-C9-C11-N12 -2°; O14-C15-C16-C17 -2°; C16-C17-C18-C19 118° | 1.31
- 5: O6-C7-O8-C9 145°; C7-O8-C9-O10 5°; O8-C9-C11-N12 -171°; O14-C15-C16-C17 7°; C16-C17-C18-C19 119° | 1.94

## COc1ccc(/C=C/[C@H](O)C#N)cc1

- 1: C1-O2-C3-C4 0°; C5-C6-C7-C8 -179°; C7-C8-C9-O10 119°; C8-C9-O10-H23 -54° | 0.00
- 2: C1-O2-C3-C4 -179°; C5-C6-C7-C8 -10°; C7-C8-C9-O10 -11°; C8-C9-O10-H23 -61° | 1.39
- 3: C1-O2-C3-C4 180°; C5-C6-C7-C8 -2°; C7-C8-C9-O10 -111°; C8-C9-O10-H23 -60° | 1.64
- 4: C1-O2-C3-C4 0°; C5-C6-C7-C8 10°; C7-C8-C9-O10 -116°; C8-C9-O10-H23 48° | 1.68
- 5: C1-O2-C3-C4 1°; C5-C6-C7-C8 -4°; C7-C8-C9-O10 -120°; C8-C9-O10-H23 -171° | 1.74

## C=C(C#N)CO/C=C/C(=O)O

- 1: C1-C2-C5-O6 0°; C2-C5-O6-C7 180°; C5-O6-C7-C8 0°; C7-C8-C9-O10 -1°; C8-C9-O11-H18 -180° | 0.00
- 2: C1-C2-C5-O6 -6°; C2-C5-O6-C7 -81°; C5-O6-C7-C8 4°; C7-C8-C9-O10 0°; C8-C9-O11-H18 180° | 0.50
- 3: C1-C2-C5-O6 119°; C2-C5-O6-C7 178°; C5-O6-C7-C8 1°; C7-C8-C9-O10 -1°; C8-C9-O11-H18 -180° | 0.88
- 4: C1-C2-C5-O6 131°; C2-C5-O6-C7 -76°; C5-O6-C7-C8 -1°; C7-C8-C9-O10 1°; C8-C9-O11-H18 180° | 1.44
- 5: C1-C2-C5-O6 132°; C2-C5-O6-C7 -76°; C5-O6-C7-C8 -1°; C7-C8-C9-O10 179°; C8-C9-O11-H18 -180° | 1.57

18
C=C(C#N)CO/C=C/C(=O)O conformer 1, 0.00 kcal/mol
C -2.249 2.149 0.867
C -0.918 2.070 0.930
C -0.143 3.136 1.498
N 0.523 3.970 1.947
C -0.103 0.910 0.437
O -0.977 -0.062 -0.100
C -0.401 -1.168 -0.592
C 0.907 -1.458 -0.630
C 1.301 -2.741 -1.224
O 0.559 -3.577 -1.678
O 2.642 -2.893 -1.209
H -2.822 1.343 0.440
H -2.765 3.019 1.243
H 0.475 0.482 1.260
H 0.600 1.247 -0.330
H -1.129 -1.863 -0.986
H 1.684 -0.812 -0.257
H 2.816 -3.751 -1.615

18
C=C(C#N)CO/C=C/C(=O)O conformer 2, 0.50 kcal/mol
C 1.819 -1.316 -0.271
C 1.882 -0.171 0.411
C 2.938 0.771 0.175
N 3.766 1.567 0.024
C 0.904 0.246 1.482
O -0.185 -0.647 1.608
C -1.195 -0.520 0.731
C -1.278 0.313 -0.314
C -2.501 0.268 -1.123
O -3.454 -0.450 -0.942
O -2.444 1.153 -2.141
H 1.019 -2.017 -0.087
H 2.559 -1.557 -1.018
H 0.545 1.260 1.292
H 1.403 0.241 2.450
H -2.003 -1.202 0.953
H -0.499 0.997 -0.610
H -3.277 1.061 -2.620

18
C=C(C#N)CO/C=C/C(=O)O conformer 3, 0.88 kcal/mol
C 0.710 -3.335 -0.251
C 1.058 -2.169 0.300
C 2.029 -2.121 1.358
N 2.819 -2.058 2.202
C 0.493 -0.857 -0.147
O -0.192 -0.284 0.960
C -0.727 0.927 0.760
C -0.706 1.650 -0.368
C -1.363 2.961 -0.351
O -1.940 3.463 0.582
O -1.248 3.580 -1.548
H -0.024 -3.365 -1.043
H 1.151 -4.264 0.076
H 1.290 -0.181 -0.467
H -0.199 -1.013 -0.977
H -1.216 1.304 1.647
H -0.236 1.332 -1.284
H -1.699 4.428 -1.450

18
C=C(C#N)CO/C=C/C(=O)O conformer 4, 1.44 kcal/mol
C 0.317 -2.115 1.134
C 0.268 -0.883 1.647
C -0.708 -0.550 2.648
N -1.482 -0.263 3.459
C 1.231 0.210 1.269
O 0.568 1.425 0.946
C -0.040 1.505 -0.246
C -0.100 0.576 -1.209
C -0.814 0.917 -2.442
O -1.351 1.967 -2.696
O -0.811 -0.121 -3.310
H 1.048 -2.364 0.378
H -0.362 -2.888 1.461
H 1.860 0.461 2.120
H 1.862 -0.117 0.441
H -0.515 2.466 -0.386
H 0.328 -0.409 -1.131
H -1.300 0.183 -4.085

## C=C(C#N)CO/C=C\C(=O)O

- 1: C1-C2-C5-O6 0°; C2-C5-O6-C7 178°; C5-O6-C7-C8 180°; C7-C8-C9-O10 0°; C8-C9-O11-H18 -180° | 0.00
- 2: C1-C2-C5-O6 -1°; C2-C5-O6-C7 -177°; C5-O6-C7-C8 -179°; C7-C8-C9-O10 -179°; C8-C9-O11-H18 180° | 1.01
- 3: C1-C2-C5-O6 -4°; C2-C5-O6-C7 -80°; C5-O6-C7-C8 164°; C7-C8-C9-O10 -178°; C8-C9-O11-H18 2° | 1.78
- 4: C1-C2-C5-O6 -7°; C2-C5-O6-C7 -76°; C5-O6-C7-C8 -1°; C7-C8-C9-O10 -14°; C8-C9-O11-H18 179° | 2.16

18
C=C(C#N)CO/C=C\C(=O)O conformer 1, 0.00 kcal/mol
C -1.073 0.126 -2.241
C -0.924 1.309 -1.640
C -1.359 2.526 -2.265
N -1.693 3.534 -2.727
C -0.306 1.491 -0.284
O 0.059 0.211 0.195
C 0.659 0.189 1.391
C 1.065 -0.943 1.984
C 0.897 -2.273 1.394
O 0.394 -2.539 0.330
O 1.396 -3.228 2.215
H -1.526 0.064 -3.218
H -0.740 -0.777 -1.751
H 0.573 2.136 -0.358
H -1.023 1.962 0.394
H 0.809 1.149 1.873
H 1.541 -0.871 2.947
H 1.249 -4.066 1.761

18
C=C(C#N)CO/C=C\C(=O)O conformer 2, 1.01 kcal/mol
C 0.362 1.977 -1.335
C 1.189 0.959 -1.581
C 2.224 1.063 -2.570
N 3.074 1.102 -3.355
C 1.132 -0.363 -0.873
O 0.081 -0.307 0.073
C -0.054 -1.401 0.837
C -0.996 -1.555 1.777
C -2.049 -0.611 2.161
O -2.852 -0.834 3.034
O -2.061 0.542 1.456
H -0.409 1.876 -0.587
H 0.457 2.904 -1.880
H 0.953 -1.165 -1.595
H 2.085 -0.558 -0.373
H 0.664 -2.195 0.661
H -0.997 -2.479 2.331
H -2.803 1.044 1.817

18
C=C(C#N)CO/C=C\C(=O)O conformer 3, 1.78 kcal/mol
C -1.777 0.298 0.871
C -1.225 -0.869 1.212
C -1.989 -1.881 1.885
N -2.556 -2.733 2.428
C 0.211 -1.247 0.950
O 0.898 -0.255 0.209
C 0.673 -0.267 -1.134
C 0.989 0.760 -1.927
C 1.554 2.069 -1.519
O 1.765 2.941 -2.318
O 1.812 2.256 -0.210
H -1.199 1.058 0.368
H -2.812 0.503 1.095
H 0.747 -1.356 1.890
H 0.256 -2.203 0.423
H 0.238 -1.180 -1.522
H 0.814 0.652 -2.985
H 1.601 1.453 0.284

18
C=C(C#N)CO/C=C\C(=O)O conformer 4, 2.16 kcal/mol
C 1.357 -1.118 1.095
C 1.573 -0.055 0.317
C 2.560 -0.101 -0.724
N 3.366 -0.096 -1.555
C 0.864 1.268 0.448
O -0.183 1.222 1.408
C -1.358 0.639 1.151
C -1.904 0.008 0.092
C -1.417 -0.276 -1.262
O -0.468 0.190 -1.846
O -2.232 -1.178 -1.852
H 1.910 -2.032 0.946
H 0.624 -1.079 1.885
H 1.558 2.015 0.830
H 0.489 1.581 -0.521
H -1.970 0.704 2.041
H -2.892 -0.379 0.289
H -1.879 -1.311 -2.741

## CSc1cnc(/C(CO)=N/c2ncsn2)cc1C

- 1: C1-S2-C3-C4 110°; N5-C6-C7-C8 -9°; C6-C7-C8-O9 -49°; C7-C8-O9-H25 64°; C7-N10-C11-N12 -131°; hydrogen bond O9-H···N5 2.02 Å | 0.00
- 2: C1-S2-C3-C4 -110°; N5-C6-C7-C8 -8°; C6-C7-C8-O9 -49°; C7-C8-O9-H25 64°; C7-N10-C11-N12 -133°; hydrogen bond O9-H···N5 2.01 Å | 0.04
- 3: C1-S2-C3-C4 -99°; N5-C6-C7-C8 -7°; C6-C7-C8-O9 -51°; C7-C8-O9-H25 65°; C7-N10-C11-N12 -130°; hydrogen bond O9-H···N5 2.03 Å | 0.16
- 4: C1-S2-C3-C4 -110°; N5-C6-C7-C8 11°; C6-C7-C8-O9 47°; C7-C8-O9-H25 -64°; C7-N10-C11-N12 -54°; hydrogen bond O9-H···N5 2.02 Å | 0.54
- 5: C1-S2-C3-C4 -112°; N5-C6-C7-C8 -13°; C6-C7-C8-O9 -90°; C7-C8-O9-H25 -67°; C7-N10-C11-N12 -50°; hydrogen bond O9-H···N12 2.06 Å | 0.87

## CCNC(=O)OCC(C)(C)C

- 1: C1-C2-N3-C4 78°; C2-N3-C4-O5 8°; N3-C4-O6-C7 178°; C4-O6-C7-C8 -104°; O6-C7-C8-C9 -61° | 0.00
- 2: C1-C2-N3-C4 78°; C2-N3-C4-O5 11°; N3-C4-O6-C7 -175°; C4-O6-C7-C8 104°; O6-C7-C8-C9 178° | 0.01
- 3: C1-C2-N3-C4 -79°; C2-N3-C4-O5 -9°; N3-C4-O6-C7 178°; C4-O6-C7-C8 -173°; O6-C7-C8-C9 -61° | 0.14
- 4: C1-C2-N3-C4 163°; C2-N3-C4-O5 -10°; N3-C4-O6-C7 178°; C4-O6-C7-C8 179°; O6-C7-C8-C9 61° | 0.66
- 5: C1-C2-N3-C4 -162°; C2-N3-C4-O5 9°; N3-C4-O6-C7 179°; C4-O6-C7-C8 -105°; O6-C7-C8-C9 -178° | 0.66